One bond to hydrogen stretched or pressed, computed positions (Å) and forces (eV/Å, ±0.009). Atoms in the order of the SMILES, hydrogens last

| molecule | bond | relaxed length (Å) | length (Å) | force on H, away from its neighbour (eV/Å) | energy above the relaxed shape (eV) |
| --- | --- | --- | --- | --- | --- |
| C#CCCBc1ccc(F)cc1 | C3–H15 | 1.091 | 1.004 | 3.637 | 0.144 |

# C#CCCBc1ccc(F)cc1

22
positions, forces
C 0.339 -0.084 3.955 0.024 -0.047 0.036
C -0.085 0.842 3.309 0.066 -0.034 -0.015
C -0.606 1.924 2.476 2.794 -1.268 -1.490
C -0.923 1.430 1.057 0.056 -0.010 -0.043
B 0.334 0.944 0.257 -0.009 -0.012 -0.018
C 0.297 -0.116 -0.864 -0.022 0.015 0.027
C -0.869 -0.821 -1.205 -0.042 0.007 0.008
C -0.884 -1.758 -2.227 0.027 0.009 -0.003
C 0.296 -1.990 -2.916 -0.022 0.002 0.017
F 0.292 -2.893 -3.905 0.001 -0.013 -0.015
C 1.475 -1.329 -2.623 0.007 0.008 -0.004
C 1.462 -0.397 -1.596 0.028 -0.004 -0.010
H 0.716 -0.889 4.535 -0.012 0.022 -0.016
H 0.137 2.722 2.430 0.068 -0.028 -0.034
H -1.424 2.307 2.914 -2.979 1.381 1.564
H -1.722 0.687 1.098 -0.008 -0.006 0.004
H -1.328 2.272 0.478 0.003 0.002 0.010
H 1.385 1.472 0.483 -0.001 -0.002 -0.001
H -1.785 -0.633 -0.660 0.023 -0.009 -0.009
H -1.776 -2.305 -2.495 -0.009 -0.007 -0.003
H 2.366 -1.549 -3.192 0.011 -0.005 -0.002
H 2.374 0.131 -1.350 -0.003 -0.001 -0.001